Reaction enthalpies from bond strengths, calculated (gas phase, 298.15 K, bond dissociation enthalpies in kcal/mol, ±0.6 kcal/mol)

COC(C)(OC)c1ccc(F)cc1 + CCl -> COC(C)(C)OC + Fc1ccc(Cl)cc1
Broken: C-C in COC(C)(OC)c1ccc(F)cc1 101.2, C-Cl in CCl 83.6
Formed: C-C in COC(C)(C)OC 88.1, C-Cl in Fc1ccc(Cl)cc1 97.0
ΔH = 184.8 - 185.1 = -0.3 kcal/mol

O=C(C=CC[N+](=O)[O-])CC(F)(F)F + Cl -> O=C(Cl)CC(F)(F)F + C=CC[N+](=O)[O-]
Broken: C-C in O=C(C=CC[N+](=O)[O-])CC(F)(F)F 96.0, Cl-H in Cl 103.0
Formed: C-Cl in O=C(Cl)CC(F)(F)F 82.9, C-H in C=CC[N+](=O)[O-] 111.8
ΔH = 199.0 - 194.7 = 4.3 kcal/mol